## Enthalpies of homolysis (calculated, isolated molecules, 298.15 K, machine-learned potential, ±1.8 kJ/mol)

### CC(Br)C(C)(C)C

bond: radicals formed; enthalpy of homolysis (kJ/mol)
- C-C: methyl radical, [CH3] + CC(C)(C)[CH]Br; 369.0
- C-Br: C[CH]C(C)(C)C + bromine atom, [Br]; 297.4
- C-C: C[CH]Br + tert-butyl radical, C[C](C)C; 355.8
- C-C: C[C](C)C(C)Br + methyl radical, [CH3]; 342.8
- C-H: [CH2]C(Br)C(C)(C)C + hydrogen atom, [H]; 413.8
- C-H: C[C](Br)C(C)(C)C + hydrogen atom, [H]; 406.5
- C-H: [CH2]C(C)(C)C(C)Br + hydrogen atom, [H]; 425.4

### CC(Br)C(F)F

- C-C: methyl radical, [CH3] + FC(F)[CH]Br; 382.6
- C-Br: C[CH]C(F)F + bromine atom, [Br]; 291.2
- C-C: C[CH]Br + F[CH]F; 385.6
- C-F: CC(Br)[CH]F + fluorine atom, [F]; 490.3
- C-H: [CH2]C(Br)C(F)F + hydrogen atom, [H]; 422.6
- C-H: C[C](Br)C(F)F + hydrogen atom, [H]; 409.9
- C-H: CC(Br)[C](F)F + hydrogen atom, [H]; 417.1

### CC(Br)C(N)=O

- C-C: methyl radical, [CH3] + NC(=O)[CH]Br; 354.6
- C-Br: C[CH]C(N)=O + bromine atom, [Br]; 267.4
- C-C: C[CH]Br + N[C]=O; 355.0
- C-N: CC(Br)[C]=O + amino radical, [NH2]; 416.8
- C-H: [CH2]C(Br)C(N)=O + hydrogen atom, [H]; 420.5
- C-H: C[C](Br)C(N)=O + hydrogen atom, [H]; 380.5
- N-H: CC(Br)C([NH])=O + hydrogen atom, [H]; 473.2

### CC(Br)C1CCC1

- C-C: methyl radical, [CH3] + Br[CH]C1CCC1; 372.9
- C-Br: C[CH]C1CCC1 + bromine atom, [Br]; 301.1
- C-C: C[CH]Br + [CH]1CCC1; 381.5
- C-H: [CH2]C(Br)C1CCC1 + hydrogen atom, [H]; 424.3
- C-H: C[C](Br)C1CCC1 + hydrogen atom, [H]; 406.6
- C-H: CC(Br)[C]1CCC1 + hydrogen atom, [H]; 398.5
- C-H: CC(Br)C1[CH]CC1 + hydrogen atom, [H]; 419.9
- C-H: CC(Br)C1C[CH]C1 + hydrogen atom, [H]; 419.2

### CC(Br)CCCO

- C-C: methyl radical, [CH3] + OCCC[CH]Br; 374.8
- C-Br: C[CH]CCCO + bromine atom, [Br]; 301.6
- C-C: C[CH]Br + [CH2]CCO; 375.4
- C-C: [CH2]C(C)Br + [CH2]CO; 368.4
- C-C: [CH2]CC(C)Br + [CH2]O; 364.1
- C-O: [CH2]CCC(C)Br + hydroxyl radical, [OH]; 396.3
- C-H: [CH2]C(Br)CCCO + hydrogen atom, [H]; 417.4
- C-H: C[C](Br)CCCO + hydrogen atom, [H]; 407.6
- C-H: CC(Br)[CH]CCO + hydrogen atom, [H]; 399.3
- C-H: CC(Br)C[CH]CO + hydrogen atom, [H]; 415.8
- C-H: CC(Br)CC[CH]O + hydrogen atom, [H]; 398.0
- O-H: CC(Br)CCC[O] + hydrogen atom, [H]; 441.5

### CC(Br)CCCl

- C-C: methyl radical, [CH3] + ClCC[CH]Br; 378.3
- C-Br: C[CH]CCCl + bromine atom, [Br]; 301.3
- C-C: C[CH]Br + [CH2]CCl; 373.9
- C-C: [CH2]C(C)Br + [CH2]Cl; 364.7
- C-Cl: [CH2]CC(C)Br + chlorine atom, [Cl]; 357.6
- C-H: [CH2]C(Br)CCCl + hydrogen atom, [H]; 418.1
- C-H: C[C](Br)CCCl + hydrogen atom, [H]; 410.7
- C-H: CC(Br)[CH]CCl + hydrogen atom, [H]; 407.3
- C-H: CC(Br)C[CH]Cl + hydrogen atom, [H]; 410.4